Bonds broken and formed (calculated, gas phase, 298.15 K, bond dissociation enthalpies in kcal/mol, ±0.5 kcal/mol):

CCCN=CCN + hydrogen fluoride, F -> NCC=NCF + ethane, CC: ΔH 7.9 kcal/mol
  broken: C-C in CCCN=CCN 78.2, F-H in hydrogen fluoride, F 136.3
  formed: C-F in NCC=NCF 105.6, C-H in ethane, CC 101.0

CCCN=CCOC(C)=O + hydrogen sulfide, S -> CCCN=CCS + acetic acid, CC(=O)O: ΔH -6.6 kcal/mol
  broken: C-O in CCCN=CCOC(C)=O 75.8, S-H in hydrogen sulfide, S 90.9
  formed: C-S in CCCN=CCS 64.0, O-H in acetic acid, CC(=O)O 109.3